**Calculated geometry (gas phase, Å, at the energy minimum)**

**CC(C)(C)[C@@H]1SCCC[C@@H]1NC(=O)N(CO)c1cncnn1, C14H23N5O2S**

Rotational constants (GHz): 0.361, 0.200, 0.184

45
CC(C)(C)[C@@H]1SCCC[C@@H]1NC(=O)N(CO)c1cncnn1 C14H23N5O2S
H 1.981 0.703 -0.812
C -0.373 3.160 -1.494
C 0.334 -0.940 -1.624
C -3.923 -2.273 0.527
C 1.016 1.180 -0.651
N 0.009 0.190 -0.984
H 0.408 -1.126 2.949
S -0.722 2.362 1.131
H -4.815 -2.328 1.132
C -2.268 -3.316 -0.574
H 3.330 0.486 1.275
C 1.515 1.283 3.210
H 1.398 -3.460 -1.779
H 1.073 2.017 -2.617
O 0.566 -3.935 -1.889
H -1.211 2.522 -1.783
H 1.766 0.565 3.991
C 1.243 0.549 1.894
H 0.189 4.375 0.206
H 0.215 -2.661 -3.470
C 0.933 2.381 -1.598
H -0.818 0.017 2.399
H 0.646 1.853 3.535
H -1.162 -3.607 -2.870
O 1.449 -1.200 -2.064
C -0.273 -3.053 -2.582
C -1.800 -2.039 -0.965
H -1.554 4.230 -0.024
H 2.827 -0.847 2.315
C 0.121 -0.467 2.128
H -0.350 3.997 -2.196
N -2.417 -0.943 -0.544
N -3.498 -1.059 0.231
C 0.910 1.614 0.816
H 2.356 -0.834 0.616
N -3.346 -3.433 0.167
H -1.734 -4.217 -0.847
H 2.354 1.972 3.102
N -0.689 -1.907 -1.789
H -0.055 -1.085 1.251
H -0.952 0.322 -0.686
H 1.645 2.416 0.942
C 2.512 -0.204 1.492
C -0.610 3.691 -0.090
H 1.772 3.047 -1.376

**CC(C)(C)[C@@H]1SCCC[C@H]1NC(=O)N(CO)c1cncnn1, C14H23N5O2S**

Rotational constants (GHz): 0.449, 0.167, 0.154

45
CC(C)(C)[C@@H]1SCCC[C@H]1NC(=O)N(CO)c1cncnn1 C14H23N5O2S
C -0.343 0.939 1.262
N 3.711 0.805 -1.832
C -0.943 -0.320 -1.719
H 3.092 -3.459 -0.035
H -3.667 1.708 -1.232
H -3.113 0.271 3.097
C -1.661 0.845 -1.021
N 2.012 -1.696 0.061
H 0.328 -3.636 -0.344
C -3.101 0.835 -1.550
H -0.106 1.993 1.106
H -1.453 3.009 -0.920
C 0.872 -1.126 0.691
O 1.216 -3.825 -0.665
H -1.389 1.301 4.575
H 0.074 2.157 -1.197
H -1.096 2.307 -2.501
C 2.080 -3.142 0.200
H 3.079 -2.905 -2.114
C 3.302 -1.853 -2.005
H 0.589 0.851 3.174
C -0.993 2.159 -1.425
C -1.420 1.544 3.511
H -3.080 0.826 -2.640
H -0.644 -0.375 2.928
O 0.031 -1.889 1.151
H -1.164 2.600 3.406
S -2.947 1.764 1.234
C -1.670 0.657 0.527
C -0.411 0.680 2.772
H -3.555 1.935 3.484
N 2.967 0.219 -0.889
N 0.801 0.209 0.718
H -1.979 -0.369 0.743
H -3.635 -0.054 -1.210
H 1.861 -3.368 1.239
C -2.818 1.315 2.975
C 2.763 -1.091 -0.938
H 4.854 0.544 -3.500
H -1.289 -1.283 -1.341
N 4.054 -1.283 -2.917
H 0.137 -0.269 -1.609
C 4.236 0.042 -2.770
H -1.160 -0.281 -2.787
H 1.578 0.713 0.309

**CC(C)(C)[C@@H]1SCCN1C#N, C8H14N2S**

Rotational constants (GHz): 1.221, 0.918, 0.666

25
CC(C)(C)[C@@H]1SCCN1C#N C8H14N2S
H 2.010 2.061 -0.407
C 0.445 -0.122 -0.555
H 0.361 2.661 -0.641
H 1.469 -0.311 -0.878
H -2.427 -0.840 -2.565
S -0.516 0.484 -2.007
H -1.765 -2.649 -0.692
C 1.042 2.204 0.078
C -1.441 -1.063 -2.163
C -0.886 1.099 1.228
C 0.489 0.883 0.607
H -2.208 -1.016 -0.150
C 0.657 -2.476 -0.296
H -0.808 1.824 2.038
H -0.924 -1.758 -2.822
H 1.081 -0.632 2.049
C 1.442 0.320 1.662
H 1.526 1.018 2.495
N -0.157 -1.415 -0.178
H -1.596 1.482 0.495
H -1.273 0.171 1.647
H 2.440 0.166 1.249
H 1.179 2.904 0.902
C -1.502 -1.595 -0.743
N 1.363 -3.398 -0.352